## Conformers, computed (gas phase, atoms numbered as in the SMILES, hydrogens last, ±0.1 kcal/mol)

### C#CC/C=C\c1cccc(N(C)C)c1

conformer: shape | ΔE (kcal/mol)
1: C2-C3-C4-C5 -101°; C4-C5-C6-C7 -141°; C9-C10-N11-C12 -164° | 0.00
2: C2-C3-C4-C5 -102°; C4-C5-C6-C7 -140°; C9-C10-N11-C12 18° | 0.07
3: C2-C3-C4-C5 104°; C4-C5-C6-C7 -40°; C9-C10-N11-C12 -163° | 0.86
4: C2-C3-C4-C5 -142°; C4-C5-C6-C7 140°; C9-C10-N11-C12 -19° | 1.21

### C#CC/C=C\c1cccc([Si](C)(C)C)c1

1: C2-C3-C4-C5 102°; C4-C5-C6-C7 140°; C9-C10-Si11-C12 -126° | 0.00
2: C2-C3-C4-C5 102°; C4-C5-C6-C7 142°; C9-C10-Si11-C12 -138° | 0.11
3: C2-C3-C4-C5 -104°; C4-C5-C6-C7 40°; C9-C10-Si11-C12 3° | 0.85
4: C2-C3-C4-C5 140°; C4-C5-C6-C7 -141°; C9-C10-Si11-C12 -31° | 1.34

### C#CCc1cccc(/C=C/C(=C)C)c1

1: C2-C3-C4-C5 12°; C7-C8-C9-C10 10°; C9-C10-C11-C12 -179° | 0.00
2: C2-C3-C4-C5 73°; C7-C8-C9-C10 -173°; C9-C10-C11-C12 -180° | 0.39
3: C2-C3-C4-C5 -104°; C7-C8-C9-C10 -2°; C9-C10-C11-C12 -180° | 0.41
4: C2-C3-C4-C5 103°; C7-C8-C9-C10 -175°; C9-C10-C11-C12 -180° | 0.44
5: C2-C3-C4-C5 -83°; C7-C8-C9-C10 4°; C9-C10-C11-C12 -180° | 0.47

### C#CCc1cccc(/C=C/C(=O)O)c1

1: C2-C3-C4-C5 108°; C7-C8-C9-C10 0°; C9-C10-C11-O12 0°; C10-C11-O13-H23 180° | 0.00
2: C2-C3-C4-C5 -82°; C7-C8-C9-C10 179°; C9-C10-C11-O12 0°; C10-C11-O13-H23 -180° | 0.02
3: C2-C3-C4-C5 104°; C7-C8-C9-C10 -178°; C9-C10-C11-O12 0°; C10-C11-O13-H23 180° | 0.04
4: C2-C3-C4-C5 -96°; C7-C8-C9-C10 -7°; C9-C10-C11-O12 -1°; C10-C11-O13-H23 180° | 0.09
5: C2-C3-C4-C5 94°; C7-C8-C9-C10 -8°; C9-C10-C11-O12 -2°; C10-C11-O13-H23 180° | 0.09

### C#CCc1cccc(/C=C\C(=O)O)c1

1: C2-C3-C4-C5 18°; C7-C8-C9-C10 177°; C9-C10-C11-O12 3°; C10-C11-O13-H23 -180° | 0.00
2: C2-C3-C4-C5 -177°; C7-C8-C9-C10 9°; C9-C10-C11-O12 -9°; C10-C11-O13-H23 180° | 0.23
3: C2-C3-C4-C5 86°; C7-C8-C9-C10 2°; C9-C10-C11-O12 -1°; C10-C11-O13-H23 180° | 0.87

### C#CCc1cccc(/C=C/C(=O)OC)c1

1: C2-C3-C4-C5 12°; C7-C8-C9-C10 7°; C9-C10-C11-O12 1°; C10-C11-O13-C14 -180° | 0.00
2: C2-C3-C4-C5 -77°; C7-C8-C9-C10 177°; C9-C10-C11-O12 -1°; C10-C11-O13-C14 -180° | 0.49
3: C2-C3-C4-C5 -99°; C7-C8-C9-C10 -1°; C9-C10-C11-O12 0°; C10-C11-O13-C14 -180° | 0.54